**Enthalpies of isomers (calculated, gas phase, 298.15 K, ±0.01 eV)**

**C8H15OPS2**

| isomer | ΔH relative to the lowest isomer listed (eV) |
| --- | --- |
| C=C[C@@H](S/C=C/P(C)C)[S@@](C)=O | 0.000 |
| C=C[C@@H](S/C=C/P(C)C)[S@](C)=O | 0.013 |
| C=C[C@@H](S/C=C\P(C)C)[S@@](C)=O | 0.016 |
| C=C[C@@H](S/C=C\P(C)C)[S@](C)=O | 0.028 |

**C7H13NO2**

| isomer | ΔH relative to the lowest isomer listed (eV) |
| --- | --- |
| CC(C)C/C=C/C[N+](=O)[O-] | 0.000 |
| CC(C)C/C=C\C[N+](=O)[O-] | 0.045 |

**C9H11NO2S**

| isomer | ΔH relative to the lowest isomer listed (eV) |
| --- | --- |
| CS(=O)(=O)/C=C/Cc1ccncc1 | 0.000 |
| CS(=O)(=O)/C=C\Cc1ccncc1 | 0.097 |